## Calculated heats of reaction (gas phase, 298.15 K, ±0.03 eV)

reaction: type | heat of reaction (eV)
O=C(O)CC(=O)C(=O)CC1CC1 + hydrogen, [H][H] -> CC(C)CC(=O)C(=O)CC(=O)O: opening of the three-membered ring with hydrogen | -1.664
O=C(O)CC(=O)C(=O)CC1CC1 + hydroxylamine, NO -> O=C(O)CC(=NO)C(=O)CC1CC1 + water, O: oxime formation | -0.647
O=C(O)CC(=O)C(=O)CCCl + water, O -> O=C(O)CC(=O)C(=O)CCO + hydrogen chloride, Cl: exchange of chlorine for hydroxyl | 0.154
O=C(O)CC(=O)C(=O)CCCl + hydroxylamine, NO -> O=C(O)CC(=NO)C(=O)CCCl + water, O: oxime formation | -0.672
O=C(O)CC(=O)C(=O)Cc1ccc(Cl)cc1 + methanol, CO -> COC(O)(Cc1ccc(Cl)cc1)C(=O)CC(=O)O: addition of methanol to the carbonyl group | -0.561
O=C(O)CC(=O)C(=O)Cc1ccc(Cl)cc1 + methylamine, CN -> CNC(=O)CC(=O)C(=O)Cc1ccc(Cl)cc1 + water, O: condensation of the acid with methylamine | -0.342
O=CCC(=O)C(=O)CO + water, O -> O=CCC(O)(O)C(=O)CO: hydration of the carbonyl group | -0.441
O=CCC(=O)C(=O)CO + hydrogen cyanide, C#N -> N#CC(O)(CC=O)C(=O)CO: addition of hydrogen cyanide to the carbonyl group | -0.553
C#CCC(=O)C(=O)O + hydrogen, [H][H] -> C=CCC(=O)C(=O)O: hydrogenation of the C#C bond to C=C | -1.823
C#CCC(=O)C(=O)O + methane, C -> C#CCC=O + acetic acid, CC(=O)O: exchange of groups with methane | 0.069
C=C(C)CC(=O)C(=O)O + hydrogen, [H][H] -> CC(C)CC(=O)C(=O)O: hydrogenation of the C=C bond | -1.270
C=C(C)CC(=O)C(=O)O -> C=C(C)CC=O + carbon dioxide, O=C=O: loss of carbon dioxide | -0.278